# Computed bond lengths and angles (isolated molecules, atoms numbered as in the SMILES, hydrogens last)

## COCCC(=O)NCC(C)=O

| bond | length (Å) |
| --- | --- |
| C1-O2 | 1.414 |
| O2-C3 | 1.417 |
| C3-C4 | 1.520 |
| C4-C5 | 1.513 |
| C5=O6 | 1.219 |
| C5-N7 | 1.367 |
| N7-C8 | 1.435 |
| C8-C9 | 1.524 |
| C9-C10 | 1.503 |
| C9=O11 | 1.210 |
| C1-H12 | 1.093 |
| C1-H13 | 1.086 |
| C1-H14 | 1.093 |
| C3-H15 | 1.095 |
| C3-H16 | 1.095 |
| C4-H17 | 1.087 |
| C4-H18 | 1.091 |
| N7-H19 | 1.011 |
| C8-H20 | 1.092 |
| C8-H21 | 1.089 |
| C10-H22 | 1.091 |
| C10-H23 | 1.085 |
| C10-H24 | 1.090 |

| angle | value (degrees) |
| --- | --- |
| C1-O2-C3 | 111.4 |
| O2-C3-C4 | 108.8 |
| C3-C4-C5 | 111.5 |
| C4-C5-O6 | 122.8 |
| C4-C5-N7 | 114.7 |
| O6-C5-N7 | 122.5 |
| C5-N7-C8 | 117.3 |
| N7-C8-C9 | 112.6 |
| C8-C9-C10 | 115.9 |
| C8-C9-O11 | 121.3 |
| C10-C9-O11 | 122.8 |

## CC(=O)C(=O)CCC(=O)C1CC1

| bond | length (Å) |
| --- | --- |
| C1-C2 | 1.496 |
| C2=O3 | 1.210 |
| C2-C4 | 1.531 |
| C4=O5 | 1.211 |
| C4-C6 | 1.509 |
| C6-C7 | 1.520 |
| C7-C8 | 1.510 |
| C8=O9 | 1.218 |
| C8-C10 | 1.479 |
| C10-C11 | 1.515 |
| C11-C12 | 1.484 |
| C12-C10 | 1.516 |
| C1-H13 | 1.085 |
| C1-H14 | 1.088 |
| C1-H15 | 1.090 |
| C6-H16 | 1.087 |
| C6-H17 | 1.091 |
| C7-H18 | 1.093 |
| C7-H19 | 1.091 |
| C10-H20 | 1.080 |
| C11-H21 | 1.078 |
| C11-H22 | 1.079 |
| C12-H23 | 1.079 |
| C12-H24 | 1.078 |

| angle | value (degrees) |
| --- | --- |
| C1-C2-O3 | 124.6 |
| C1-C2-C4 | 116.3 |
| O3-C2-C4 | 119.1 |
| C2-C4-O5 | 119.8 |
| C2-C4-C6 | 117.6 |
| O5-C4-C6 | 122.6 |
| C4-C6-C7 | 109.4 |
| C6-C7-C8 | 111.0 |
| C7-C8-O9 | 120.9 |
| C7-C8-C10 | 117.3 |
| O9-C8-C10 | 121.9 |
| C8-C10-C11 | 116.8 |
| C8-C10-C12 | 116.8 |
| C11-C10-C12 | 58.6 |

## N[C@@H](C(=O)OCS)C1CC1

| bond | length (Å) |
| --- | --- |
| N1-C2 | 1.450 |
| C2-C3 | 1.519 |
| C3=O4 | 1.205 |
| C3-O5 | 1.346 |
| O5-C6 | 1.430 |
| C6-S7 | 1.797 |
| C2-C8 | 1.521 |
| C8-C9 | 1.497 |
| C9-C10 | 1.505 |
| C10-C8 | 1.501 |
| N1-H11 | 1.010 |
| N1-H12 | 1.013 |
| C2-H13 | 1.091 |
| C6-H14 | 1.084 |
| C6-H15 | 1.085 |
| S7-H16 | 1.337 |
| C8-H17 | 1.081 |
| C9-H18 | 1.079 |
| C9-H19 | 1.079 |
| C10-H20 | 1.079 |
| C10-H21 | 1.079 |

| angle | value (degrees) |
| --- | --- |
| N1-C2-C3 | 112.2 |
| N1-C2-C8 | 112.1 |
| C3-C2-C8 | 107.3 |
| C2-C3-O4 | 124.9 |
| C2-C3-O5 | 111.5 |
| O4-C3-O5 | 123.5 |
| C3-O5-C6 | 114.9 |
| O5-C6-S7 | 113.8 |
| C2-C8-C9 | 120.0 |
| C2-C8-C10 | 120.2 |
| C9-C8-C10 | 60.3 |
| C8-C9-C10 | 60.0 |
| C9-C10-C8 | 59.7 |

## Cc1ccc(-c2cc(CF)n[nH]2)cc1

| bond | length (Å) |
| --- | --- |
| C1-C2 | 1.502 |
| C2:C3 | 1.394 |
| C3:C4 | 1.388 |
| C4:C5 | 1.395 |
| C5-C6 | 1.462 |
| C6:C7 | 1.380 |
| C7:C8 | 1.409 |
| C8-C9 | 1.485 |
| C9-F10 | 1.392 |
| C8:N11 | 1.330 |
| N11:N12 | 1.342 |
| C5:C13 | 1.397 |
| C13:C14 | 1.388 |
| C14:C2 | 1.395 |
| N12:C6 | 1.358 |
| C1-H15 | 1.088 |
| C1-H16 | 1.091 |
| C1-H17 | 1.089 |
| C3-H18 | 1.082 |
| C4-H19 | 1.081 |
| C7-H20 | 1.075 |
| C9-H21 | 1.089 |
| C9-H22 | 1.087 |
| N12-H23 | 1.003 |
| C13-H24 | 1.082 |
| C14-H25 | 1.082 |

| angle | value (degrees) |
| --- | --- |
| C1-C2-C3 | 121.1 |
| C1-C2-C14 | 120.8 |
| C3-C2-C14 | 118.1 |
| C2-C3-C4 | 121.2 |
| C3-C4-C5 | 120.5 |
| C4-C5-C6 | 120.2 |
| C4-C5-C13 | 118.5 |
| C6-C5-C13 | 121.3 |
| C5-C6-C7 | 131.8 |
| C5-C6-N12 | 122.7 |
| C7-C6-N12 | 105.5 |
| C6-C7-C8 | 105.0 |
| C7-C8-C9 | 128.8 |
| C7-C8-N11 | 111.6 |

## O=[N+]([O-])[C@@H]1CCC[C@H]1Cc1ccccc1

| bond | length (Å) |
| --- | --- |
| O1=N2 | 1.224 |
| N2-O3 | 1.221 |
| N2-C4 | 1.498 |
| C4-C5 | 1.536 |
| C5-C6 | 1.537 |
| C6-C7 | 1.527 |
| C7-C8 | 1.528 |
| C8-C9 | 1.533 |
| C9-C10 | 1.505 |
| C10:C11 | 1.396 |
| C11:C12 | 1.391 |
| C12:C13 | 1.390 |
| C13:C14 | 1.391 |
| C14:C15 | 1.390 |
| C8-C4 | 1.538 |
| C15:C10 | 1.396 |
| C4-H16 | 1.085 |
| C5-H17 | 1.089 |
| C5-H18 | 1.087 |
| C6-H19 | 1.090 |
| C6-H20 | 1.088 |
| C7-H21 | 1.090 |
| C7-H22 | 1.092 |
| C8-H23 | 1.094 |
| C9-H24 | 1.092 |
| C9-H25 | 1.092 |
| C11-H26 | 1.083 |
| C12-H27 | 1.081 |
| C13-H28 | 1.081 |
| C14-H29 | 1.081 |
| C15-H30 | 1.083 |

| angle | value (degrees) |
| --- | --- |
| O1-N2-O3 | 124.8 |
| O1-N2-C4 | 116.9 |
| O3-N2-C4 | 118.2 |
| N2-C4-C5 | 113.4 |
| N2-C4-C8 | 108.8 |
| C5-C4-C8 | 106.6 |
| C4-C5-C6 | 105.4 |
| C5-C6-C7 | 103.8 |
| C6-C7-C8 | 102.6 |
| C7-C8-C9 | 117.1 |
| C7-C8-C4 | 102.2 |
| C9-C8-C4 | 114.9 |
| C8-C9-C10 | 114.4 |
| C9-C10-C11 | 120.6 |

## C[Si](C)(C)[C@H]1C=C[C@H](CC(=O)O)C=C1

| bond | length (Å) |
| --- | --- |
| C1-Si2 | 1.869 |
| Si2-C3 | 1.869 |
| Si2-C4 | 1.864 |
| Si2-C5 | 1.903 |
| C5-C6 | 1.495 |
| C6=C7 | 1.335 |
| C7-C8 | 1.504 |
| C8-C9 | 1.530 |
| C9-C10 | 1.503 |
| C10=O11 | 1.203 |
| C10-O12 | 1.350 |
| C8-C13 | 1.505 |
| C13=C14 | 1.335 |
| C14-C5 | 1.495 |
| C1-H15 | 1.091 |
| C1-H16 | 1.091 |
| C1-H17 | 1.091 |
| C3-H18 | 1.091 |
| C3-H19 | 1.091 |
| C3-H20 | 1.091 |
| C4-H21 | 1.091 |
| C4-H22 | 1.091 |
| C4-H23 | 1.091 |
| C5-H24 | 1.096 |
| C6-H25 | 1.084 |
| C7-H26 | 1.084 |
| C8-H27 | 1.097 |
| C9-H28 | 1.093 |
| C9-H29 | 1.091 |
| O12-H30 | 0.966 |
| C13-H31 | 1.083 |
| C14-H32 | 1.084 |

| angle | value (degrees) |
| --- | --- |
| C1-Si2-C3 | 109.7 |
| C1-Si2-C4 | 110.4 |
| C1-Si2-C5 | 108.7 |
| C3-Si2-C4 | 110.4 |
| C3-Si2-C5 | 109.0 |
| C4-Si2-C5 | 108.7 |
| Si2-C5-C6 | 109.9 |
| Si2-C5-C14 | 109.5 |
| C6-C5-C14 | 111.5 |
| C5-C6-C7 | 123.2 |
| C6-C7-C8 | 123.7 |
| C7-C8-C9 | 109.9 |
| C7-C8-C13 | 111.2 |
| C9-C8-C13 | 110.8 |